**Computed bond strengths (gas phase, 298.15 K, ±2 kJ/mol)**

NCOc1cncnn1

bond: radicals formed; bond dissociation enthalpy (kJ/mol)
- C-H: NCOc1cn[c]nn1 + [H]; 467
- C-O: NC[O] + [c]1cncnn1; 445
- N-H: [NH]COc1cncnn1 + [H]; 442
- C-H: NCOc1[c]ncnn1 + [H]; 441
- C-H: N[CH]Oc1cncnn1 + [H]; 410
- C-N: [NH2] + [CH2]Oc1cncnn1; 387
- C-O: [CH2]N + [O]c1cncnn1; 332

NCS(=O)(=O)C1(F)CN1

- C-F: NCS(=O)(=O)[C]1CN1 + [F]; 486
- C-H: NCS(=O)(=O)C1(F)[CH]N1 + [H]; 440
- N-H: [NH]CS(=O)(=O)C1(F)CN1 + [H]; 436
- N-H: NCS(=O)(=O)C1(F)C[N]1 + [H]; 414
- C-N: [NH2] + [CH2]S(=O)(=O)C1(F)CN1; 379
- C-H: N[CH]S(=O)(=O)C1(F)CN1 + [H]; 376
- C-S: NC[S](=O)=O + F[C]1CN1; 303
- C-S: [CH2]N + O=[S](=O)C1(F)CN1; 286

NCSC1CCCC1

- N-H: [NH]CSC1CCCC1 + [H]; 418
- C-H: NCSC1C[CH]CC1 + [H]; 403
- C-H: NCSC1[CH]CCC1 + [H]; 400
- C-H: NCS[C]1CCCC1 + [H]; 378
- C-H: N[CH]SC1CCCC1 + [H]; 372
- C-N: [NH2] + [CH2]SC1CCCC1; 329
- C-S: NC[S] + [CH]1CCCC1; 293
- C-S: [CH2]N + [S]C1CCCC1; 283